# Isomers (calculated, isolated molecules, 298.15 K, ±0.009 eV)

## C8H10O2

isomer: ΔH relative to the lowest isomer listed (eV)
C#CCC(=O)/C=C\CCO: 0.022
C#CCC(=O)/C=C/CCO: 0.000

## C9H17NS

CC[C@]12CCN(C)[C@H]1CCS2: 0.000
CC[C@]12CCN(C)[C@@H]1CCS2: 0.529

## C9H20N2Si

C=C[C@H](N/C=C\CN)[Si](C)(C)C: 0.000
C=C[C@H](N/C=C/CN)[Si](C)(C)C: 0.097

## C8H12BrFN3P

CP(C)CCc1nnn(/C=C/F)c1Br: 0.000
CP(C)CCc1nnn(/C=C\F)c1Br: 0.079